## Conformers, calculated (isolated molecules, atoms numbered as in the SMILES, hydrogens last, ±0.1 kcal/mol)

### CCN(C(=O)O)c1ccc(Cl)cc1

conformer  shape                                                                     relative energy (kcal/mol)
1          C1-C2-N3-C4 88°; C2-N3-C4-O5 4°; N3-C4-O6-H19 -178°; C2-N3-C7-C8 109°     0.00
2          C1-C2-N3-C4 74°; C2-N3-C4-O5 3°; N3-C4-O6-H19 178°; C2-N3-C7-C8 -132°     0.43
3          C1-C2-N3-C4 77°; C2-N3-C4-O5 -176°; N3-C4-O6-H19 180°; C2-N3-C7-C8 -146°  0.56

### CCN(C(=O)O)c1ccc(F)cc1

conformer  shape                                                                     relative energy (kcal/mol)
1          C1-C2-N3-C4 89°; C2-N3-C4-O5 4°; N3-C4-O6-H19 -178°; C2-N3-C7-C8 107°     0.00
2          C1-C2-N3-C4 74°; C2-N3-C4-O5 3°; N3-C4-O6-H19 178°; C2-N3-C7-C8 51°       0.58
3          C1-C2-N3-C4 -77°; C2-N3-C4-O5 177°; N3-C4-O6-H19 -180°; C2-N3-C7-C8 144°  0.84

### CCN(C(=O)O)c1ccccc1

conformer  shape                                                                    relative energy (kcal/mol)
1          C1-C2-N3-C4 88°; C2-N3-C4-O5 3°; N3-C4-O6-H18 -178°; C2-N3-C7-C8 109°    0.00
2          C1-C2-N3-C4 -74°; C2-N3-C4-O5 -4°; N3-C4-O6-H18 -178°; C2-N3-C7-C8 130°  0.47
3          C1-C2-N3-C4 -86°; C2-N3-C4-O5 175°; N3-C4-O6-H18 -178°; C2-N3-C7-C8 61°  0.74
4          C1-C2-N3-C4 77°; C2-N3-C4-O5 -176°; N3-C4-O6-H18 -180°; C2-N3-C7-C8 32°  0.77
5          C1-C2-N3-C4 74°; C2-N3-C4-O5 5°; N3-C4-O6-H18 3°; C2-N3-C7-C8 53°        4.26

### CCN(C(=O)O)c1cccs1

conformer  shape                                                                    relative energy (kcal/mol)
1          C1-C2-N3-C4 91°; C2-N3-C4-O5 180°; N3-C4-O6-H17 179°; C2-N3-C7-C8 3°     0.00
2          C1-C2-N3-C4 87°; C2-N3-C4-O5 -178°; N3-C4-O6-H17 179°; C2-N3-C7-C8 179°  1.40
3          C1-C2-N3-C4 85°; C2-N3-C4-O5 1°; N3-C4-O6-H17 180°; C2-N3-C7-C8 -176°    2.28
4          C1-C2-N3-C4 79°; C2-N3-C4-O5 4°; N3-C4-O6-H17 -1°; C2-N3-C7-C8 -106°     3.48
5          C1-C2-N3-C4 88°; C2-N3-C4-O5 3°; N3-C4-O6-H17 2°; C2-N3-C7-C8 101°       3.50